Enthalpies of isomers, computed (isolated molecules, 298.15 K)

**C18H23N3 (±0.3 kcal/mol)**

isomer: relative enthalpy (kcal/mol)
NC[C@@H]1C[C@@H](Nc2ccc3cccc(N)c3c2)[C@@H]2CC[C@H]12: 0.0
NC[C@@H]1C[C@H](Nc2ccc3cccc(N)c3c2)[C@@H]2CC[C@H]12: 0.1
NC[C@@H]1C[C@H](Nc2ccc3cccc(N)c3c2)[C@@H]2CC[C@@H]12: 18.1
NC[C@@H]1C[C@@H](Nc2ccc3cccc(N)c3c2)[C@@H]2CC[C@@H]12: 18.4

**C13H22O2Si (±0.3 kcal/mol)**

Cc1ccc(C[C@@H](O)[C@@H](O)[Si](C)(C)C)cc1: 0.0
Cc1ccc(C[C@@H](O)[C@H](O)[Si](C)(C)C)cc1: 0.1

**C6H9N3O (±0.5 kcal/mol)**

CN(C)c1ccnc(O)n1: 0.0
NCc1ccnc(CO)n1: 9.9
COc1nccc(CN)n1: 11.5

**C16H24N3O3P (±0.3 kcal/mol)**

COC(=O)C(=O)[C@@H]1CC[C@@H](P(C)C)C[C@H]1N(C)c1ccncn1: 0.0
COC(=O)C(=O)[C@@H]1CC[C@H](P(C)C)C[C@@H]1N(C)c1ccncn1: 2.5
COC(=O)C(=O)[C@@H]1CC[C@@H](P(C)C)C[C@@H]1N(C)c1ccncn1: 3.3
COC(=O)C(=O)[C@@H]1CC[C@H](P(C)C)C[C@H]1N(C)c1ccncn1: 3.9

**C5H6O (±0.3 kcal/mol)**

C=C=CC(C)=O: 0.0
C#C[C@@H](C)C=O: 10.6

**C6H9NO2 (±0.19 kcal/mol)**

C=CC[C@@H]1N[C@H]1C(=O)O: 0.0
C=CC[C@@H]1N[C@@H]1C(=O)O: 1.6

**C6H12ClN (±0.18 kcal/mol)**

C/N=C(\Cl)CC(C)C: 0.0
C/N=C(/Cl)CC(C)C: 5.1

**C7H11NO3S (±0.2 kcal/mol)**

C=C[C@@H](CCO)S/C=C/[N+](=O)[O-]: 0.0
C=C[C@@H](CCO)S/C=C\[N+](=O)[O-]: 0.1